## Bond strengths, computed (isolated molecules, 298.15 K, some bonds left out, from a machine-learned potential, ±0.02 eV)

### C1CC2CC2CCN1

| bond | radicals formed | bond dissociation enthalpy (eV) |
| --- | --- | --- |
| C-H | [CH]1C2CCNCCC12 + hydrogen atom ([H]) | 4.674 |
| C-H | C1C[C]2CC2CCN1 + hydrogen atom ([H]) | 4.523 |
| C-H | [CH]1CNCCC2CC12 + hydrogen atom ([H]) | 4.145 |
| N-H | C1CC2CC2CC[N]1 + hydrogen atom ([H]) | 4.095 |
| C-H | [CH]1CC2CC2CCN1 + hydrogen atom ([H]) | 3.970 |

### C#Cc1nc(C)nn1C

| bond | radicals formed | bond dissociation enthalpy (eV) |
| --- | --- | --- |
| C-C | [C]#C + Cc1n[c]n(C)n1 | 6.245 |
| C-H | [C]#Cc1nc(C)nn1C + hydrogen atom ([H]) | 5.665 |
| C-C | C#Cc1n[c]nn1C + methyl radical ([CH3]) | 4.872 |
| C-H | C#Cc1nc([CH2])nn1C + hydrogen atom ([H]) | 4.044 |
| C-N | C#CC1=NC(C)=N[N]1 + methyl radical ([CH3]) | 3.873 |

### N#Cc1ccnc(F)n1

| bond | radicals formed | bond dissociation enthalpy (eV) |
| --- | --- | --- |
| C-F | N#Cc1ccn[c]n1 + fluorine atom ([F]) | 5.600 |
| C-C | [C]#N + Fc1n[c]ccn1 | 5.348 |
| C-H | N#Cc1[c]cnc(F)n1 + hydrogen atom ([H]) | 5.099 |
| C-H | N#Cc1c[c]nc(F)n1 + hydrogen atom ([H]) | 4.726 |

### c1nsc2c1CNCC2

| bond | radicals formed | bond dissociation enthalpy (eV) |
| --- | --- | --- |
| C-H | [c]1nsc2c1CNCC2 + hydrogen atom ([H]) | 4.771 |
| N-H | c1nsc2c1C[N]CC2 + hydrogen atom ([H]) | 4.153 |
| C-H | [CH]1Cc2sncc2CN1 + hydrogen atom ([H]) | 4.015 |
| C-H | [CH]1CNCc2cnsc21 + hydrogen atom ([H]) | 3.744 |
| C-H | [CH]1NCCc2sncc21 + hydrogen atom ([H]) | 3.508 |

### COCN=CCO

| bond | radicals formed | bond dissociation enthalpy (eV) |
| --- | --- | --- |
| O-H | COCN=CC[O] + hydrogen atom ([H]) | 4.716 |
| C-H | COCN=[C]CO + hydrogen atom ([H]) | 4.336 |
| C-H | [CH2]OCN=CCO + hydrogen atom ([H]) | 4.168 |
| C-C | [CH]=NCOC + [CH2]O | 3.906 |
| C-O | [CH2]C=NCOC + hydroxyl radical ([OH]) | 3.704 |
| C-O | methyl radical ([CH3]) + [O]CN=CCO | 3.590 |
| C-H | CO[CH]N=CCO + hydrogen atom ([H]) | 3.550 |
| C-H | COCN=C[CH]O + hydrogen atom ([H]) | 3.431 |
| C-N | [CH2]OC + [N]=CCO | 3.381 |
| C-O | methoxy radical (C[O]) + [CH2]N=CCO | 3.359 |

### COCNS(=O)(=O)CF

| bond | radicals formed | bond dissociation enthalpy (eV) |
| --- | --- | --- |
| C-F | [CH2]S(=O)(=O)NCOC + fluorine atom ([F]) | 4.760 |
| N-H | COC[N]S(=O)(=O)CF + hydrogen atom ([H]) | 4.568 |
| C-H | COCNS(=O)(=O)[CH]F + hydrogen atom ([H]) | 4.393 |
| C-H | [CH2]OCNS(=O)(=O)CF + hydrogen atom ([H]) | 4.227 |
| C-H | CO[CH]NS(=O)(=O)CF + hydrogen atom ([H]) | 4.220 |
| C-N | [CH2]OC + [NH]S(=O)(=O)CF | 4.050 |
| C-O | methoxy radical (C[O]) + [CH2]NS(=O)(=O)CF | 3.719 |
| C-O | methyl radical ([CH3]) + [O]CNS(=O)(=O)CF | 3.689 |
| N-S | COC[NH] + O=[S](=O)CF | 3.382 |
| C-S | COCN[S](=O)=O + [CH2]F | 3.113 |

### CC(C)C1C=CCCC1

| bond | radicals formed | bond dissociation enthalpy (eV) |
| --- | --- | --- |
| C-H | CC(C)C1C=[C]CCC1 + hydrogen atom ([H]) | 4.729 |
| C-H | CC(C)C1[C]=CCCC1 + hydrogen atom ([H]) | 4.702 |
| C-H | [CH2]C(C)C1C=CCCC1 + hydrogen atom ([H]) | 4.408 |
| C-H | CC(C)C1C=CC[CH]C1 + hydrogen atom ([H]) | 4.286 |
| C-H | CC(C)C1[CH]CCC=C1 + hydrogen atom ([H]) | 4.270 |
| C-H | C[C](C)C1C=CCCC1 + hydrogen atom ([H]) | 4.180 |
| C-C | methyl radical ([CH3]) + C[CH]C1C=CCCC1 | 3.802 |
| C-H | CC(C)C1C=C[CH]CC1 + hydrogen atom ([H]) | 3.639 |
| C-H | CC(C)[C]1C=CCCC1 + hydrogen atom ([H]) | 3.545 |
| C-C | isopropyl radical (C[CH]C) + [CH]1C=CCCC1 | 3.063 |

### CCC(C(=O)O)C(=O)O

| bond | radicals formed | bond dissociation enthalpy (eV) |
| --- | --- | --- |
| O-H | CCC(C([O])=O)C(=O)O + hydrogen atom ([H]) | 4.786 |
| C-O | CCC([C]=O)C(=O)O + hydroxyl radical ([OH]) | 4.718 |
| C-H | [CH2]CC(C(=O)O)C(=O)O + hydrogen atom ([H]) | 4.425 |
| C-H | C[CH]C(C(=O)O)C(=O)O + hydrogen atom ([H]) | 4.309 |
| C-C | methyl radical ([CH3]) + [CH2]C(C(=O)O)C(=O)O | 3.946 |
| C-H | CC[C](C(=O)O)C(=O)O + hydrogen atom ([H]) | 3.823 |
| C-C | CC[CH]C(=O)O + O=[C]O | 3.599 |
| C-C | ethyl radical ([CH2]C) + O=C(O)[CH]C(=O)O | 3.541 |